**Conformers, computed (isolated molecules, atoms numbered as in the SMILES, hydrogens last, from a machine-learned potential, ±0.4 kJ/mol)**

**c1cc2c(c(OC[C@@H]3SC[C@H]4CCC[C@H]43)c1)CCCC2**

conformer	shape	relative energy (kJ/mol)
1	C4-C5-O6-C7 -179°; C5-O6-C7-C8 -180°; O6-C7-C8-S9 -173°	0.00
2	C4-C5-O6-C7 175°; C5-O6-C7-C8 -174°; O6-C7-C8-S9 -174°	0.16
3	C4-C5-O6-C7 178°; C5-O6-C7-C8 -176°; O6-C7-C8-S9 71°	5.14
4	C4-C5-O6-C7 -176°; C5-O6-C7-C8 175°; O6-C7-C8-S9 -62°	5.56
5	C4-C5-O6-C7 172°; C5-O6-C7-C8 -173°; O6-C7-C8-S9 -179°	6.98

**O=[N+]([O-])c1ccc([C@@H](CCl)c2ccccc2)cc1**

conformer	shape	relative energy (kJ/mol)
1	O1-N2-C4-C5 179°; C6-C7-C8-C9 161°; C7-C8-C9-Cl10 -62°; C7-C8-C11-C12 138°	0.00
2	O1-N2-C4-C5 0°; C6-C7-C8-C9 90°; C7-C8-C9-Cl10 -173°; C7-C8-C11-C12 80°	1.71
3	O1-N2-C4-C5 -1°; C6-C7-C8-C9 0°; C7-C8-C9-Cl10 69°; C7-C8-C11-C12 142°	4.98